Proton affinities (computed, isolated molecules, 298.15 K, machine-learned potential, ±0.5 kcal/mol):

**CC(=O)OC1=NOCC1**

ion formed: atom; proton affinity (kcal/mol)
CC(=O)OC1=[NH+]OCC1: N; 214.1
CC(=[OH+])OC1=NOCC1: O; 201.0
CC(=O)OC1=N[OH+]CC1: O; 188.7

**CN(C)CC(=O)CCN**

C[NH+](C)CC(=O)CCN: N; 235.9
CN(C)CC(=O)CC[NH3+]: N; 228.5

**COCOC[SiH3]**

COC[OH+]C[SiH3]: O; 193.4
C[OH+]COC[SiH3]: O; 192.1

**CCCCCCCCO**

CCCCCCCC[OH2+]: O; 192.5

**N#CCC=CF**

[NH+]#CCC=CF: N; 188.0

**O=C(O)CC1C=C1**

OC(=[OH+])CC1C=C1: O; 196.7

**CC(=O)c1cn[nH]c1**

CC(=O)c1c[nH][nH+]c1: N; 208.3

**C#CCC(=O)C1CC1**

C#CCC(=[OH+])C1CC1: O; 206.3